## Computed conformers (gas phase, atoms numbered as in the SMILES, hydrogens last, from a machine-learned potential, ±0.004 eV)

### CC(=O)ON1CC[C@H](C#N)CC1=O

| conformer | shape | energy above the lowest (eV) |
| --- | --- | --- |
| 1 | C1-C2-O4-N5 -171°; C2-O4-N5-C6 -84° | 0.000 |
| 2 | C1-C2-O4-N5 -170°; C2-O4-N5-C6 -90° | 0.058 |
| 3 | C1-C2-O4-N5 171°; C2-O4-N5-C6 84° | 0.058 |
| 4 | C1-C2-O4-N5 172°; C2-O4-N5-C6 116° | 0.078 |
| 5 | C1-C2-O4-N5 -172°; C2-O4-N5-C6 -133° | 0.219 |

### CC(=O)ON1CC[C@H](C(=O)O)CC1=O

| conformer | shape | energy above the lowest (eV) |
| --- | --- | --- |
| 1 | C1-C2-O4-N5 -170°; C2-O4-N5-C6 -85°; C7-C8-C9-O10 -7°; C8-C9-O11-H23 179° | 0.000 |
| 2 | C1-C2-O4-N5 -170°; C2-O4-N5-C6 -84°; C7-C8-C9-O10 -103°; C8-C9-O11-H23 -178° | 0.000 |
| 3 | C1-C2-O4-N5 -170°; C2-O4-N5-C6 -89°; C7-C8-C9-O10 17°; C8-C9-O11-H23 -178° | 0.057 |
| 4 | C1-C2-O4-N5 171°; C2-O4-N5-C6 122°; C7-C8-C9-O10 -103°; C8-C9-O11-H23 -178° | 0.074 |
| 5 | C1-C2-O4-N5 -170°; C2-O4-N5-C6 -123°; C7-C8-C9-O10 -104°; C8-C9-O11-H23 -178° | 0.078 |

### CC(=O)ON1CC[C@H](C(C)(C)C)CC1=O

| conformer | shape | energy above the lowest (eV) |
| --- | --- | --- |
| 1 | C1-C2-O4-N5 -169°; C2-O4-N5-C6 -85°; C7-C8-C9-C10 -56° | 0.000 |
| 2 | C1-C2-O4-N5 171°; C2-O4-N5-C6 123°; C7-C8-C9-C10 -176° | 0.062 |

### CC(=O)ON1CC[C@H](C(C)=O)CC1=O

| conformer | shape | energy above the lowest (eV) |
| --- | --- | --- |
| 1 | C1-C2-O4-N5 -171°; C2-O4-N5-C6 -85°; C7-C8-C9-C10 165° | 0.000 |
| 2 | C1-C2-O4-N5 -173°; C2-O4-N5-C6 -84°; C7-C8-C9-C10 169° | 0.003 |
| 3 | C1-C2-O4-N5 -171°; C2-O4-N5-C6 -91°; C7-C8-C9-C10 -160° | 0.048 |
| 4 | C1-C2-O4-N5 -171°; C2-O4-N5-C6 -84°; C7-C8-C9-C10 -85° | 0.068 |
| 5 | C1-C2-O4-N5 170°; C2-O4-N5-C6 117°; C7-C8-C9-C10 180° | 0.071 |

### CC(=O)ON1CC[C@H](C(C)C)CC1=O

| conformer | shape | energy above the lowest (eV) |
| --- | --- | --- |
| 1 | C1-C2-O4-N5 -171°; C2-O4-N5-C6 -84°; C7-C8-C9-C10 -178° | 0.000 |
| 2 | C1-C2-O4-N5 -171°; C2-O4-N5-C6 -84°; C7-C8-C9-C10 172° | 0.009 |
| 3 | C1-C2-O4-N5 171°; C2-O4-N5-C6 125°; C7-C8-C9-C10 -177° | 0.061 |
| 4 | C1-C2-O4-N5 176°; C2-O4-N5-C6 126°; C7-C8-C9-C10 -177° | 0.079 |
| 5 | C1-C2-O4-N5 -1°; C2-O4-N5-C6 131°; C7-C8-C9-C10 172° | 0.184 |

### CC(=O)ON1CC[C@H](C(N)=O)CC1=O

| conformer | shape | energy above the lowest (eV) |
| --- | --- | --- |
| 1 | C1-C2-O4-N5 -170°; C2-O4-N5-C6 -84°; C7-C8-C9-N10 125°; C8-C9-N10-H23 5° | 0.000 |
| 2 | C1-C2-O4-N5 -173°; C2-O4-N5-C6 -127°; C7-C8-C9-N10 -124°; C8-C9-N10-H23 6° | 0.048 |
| 3 | C1-C2-O4-N5 171°; C2-O4-N5-C6 127°; C7-C8-C9-N10 125°; C8-C9-N10-H23 7° | 0.087 |